Calculated isomers (gas phase, 298.15 K, machine-learned potential, ±0.9 kcal/mol)

C16H14N2:

| isomer | relative enthalpy (kcal/mol) |
| --- | --- |
| c1ccc(NCc2cccc3ccncc23)cc1 | 9.1 |
| c1ccc(Cc2nc(-c3ccccc3)c[nH]2)cc1 | 0.0 |
| C[C@@H](c1cccnn1)c1cccc2ccccc12 | 24.4 |
| N#Cc1ccc(-c2cccc(/C=C/CN)c2)cc1 | 22.0 |
| c1ccc(Cc2c[nH]c(-c3ccccc3)n2)cc1 | 0.6 |
| C/N=C(\Cc1ccccc1)c1ccc(C#N)cc1 | 23.1 |
| c1ccc(CNc2ccc3ncccc3c2)cc1 | 6.2 |
| c1ccc(-c2nc3ccc(C4CC4)cc3[nH]2)cc1 | 13.1 |

C17H16N2O3:

| isomer | relative enthalpy (kcal/mol) |
| --- | --- |
| COC(=O)c1cc(C(=O)[C@@H]2C[C@H]3CC[C@H]32)c2nccnc2c1 | 25.7 |
| C=Cc1ncc(C(=O)O)cc1/N=C/c1ccccc1CCO | 0.0 |